# Tautomers (computed, gas phase, 298.15 K, ±0.03 eV)

tautomer A	tautomer B	ΔH (A to B) (eV)	ΔG (A to B) (eV)
C=C(O)c1ccc2nc(C(N)=O)[nH]c2c1	CC(=O)c1ccc2nc(C(N)=O)[nH]c2c1	-0.538	-0.550
CC(=O)c1ccc2c(c1)=NC(C(=N)O)N=2	CC(=O)c1ccc2nc(C(N)=O)[nH]c2c1	-2.230	-2.227
C=C(O)c1ccc2[nH]c(C(=N)O)nc2c1	CC(=O)c1ccc2nc(C(N)=O)[nH]c2c1	-1.077	-1.111
CC(=O)c1ccc2c(c1)=NC(C(N)=O)N=2	CC(=O)c1ccc2nc(C(N)=O)[nH]c2c1	-1.687	-1.676